# Calculated bond dissociation enthalpies (gas phase, 298.15 K, from a machine-learned potential, ±1.9 kJ/mol)

## CC1CSC(C#N)C1

bond: radicals formed; bond dissociation enthalpy (kJ/mol)
C-H: CC1CS[C](C#N)C1 + [H] (hydrogen atom); 346
C-C: [CH3] (methyl radical) + N#CC1C[CH]CS1; 371
C-H: CC1[CH]SC(C#N)C1 + [H] (hydrogen atom); 389
C-H: C[C]1CSC(C#N)C1 + [H] (hydrogen atom); 406
C-H: CC1[CH]C(C#N)SC1 + [H] (hydrogen atom); 422
C-H: [CH2]C1CSC(C#N)C1 + [H] (hydrogen atom); 428
C-C: CC1C[CH]SC1 + [C]#N; 460

## CC1CSC(CN)C1

C-C: CC1C[CH]SC1 + [CH2]N; 314
C-N: [CH2]C1CC(C)CS1 + [NH2] (amino radical); 358
C-C: [CH3] (methyl radical) + NCC1C[CH]CS1; 368
C-H: CC1CSC([CH]N)C1 + [H] (hydrogen atom); 380
C-H: CC1CS[C](CN)C1 + [H] (hydrogen atom); 382
C-H: CC1[CH]SC(CN)C1 + [H] (hydrogen atom); 383
C-H: C[C]1CSC(CN)C1 + [H] (hydrogen atom); 407
C-H: CC1[CH]C(CN)SC1 + [H] (hydrogen atom); 411
N-H: CC1CSC(C[NH])C1 + [H] (hydrogen atom); 419
C-H: [CH2]C1CSC(CN)C1 + [H] (hydrogen atom); 425